## Computed reaction enthalpies from bond strengths (gas phase, 298.15 K, bond dissociation enthalpies in kJ/mol, machine-learned potential, ±1.9 kJ/mol)

COC(=N)CCF + Cl -> COC(=N)CCCl + F
Broken: C-F in COC(=N)CCF 469.6, Cl-H in Cl 431.1
Formed: C-Cl in COC(=N)CCCl 352.3, F-H in F 570.3
ΔH = 900.7 - 922.6 = -21.9 kJ/mol